# Calculated geometry (gas phase, Å, at the energy minimum)

31
C12H17NO
H -0.3904 1.7633 0.6171
H -0.2079 0.2750 -2.0256
H -3.3915 1.0829 2.4580
C 3.3625 -1.5720 0.5625
C 0.9941 -0.3767 -0.4114
C -3.5862 0.6935 0.5558
C -0.2579 0.2726 -0.9319
H 0.4858 -0.1569 1.6659
H 4.7704 -1.9279 1.9769
N 4.5081 -2.2156 1.0485
H -1.9680 2.2635 -1.9306
H 3.8814 -1.8139 -1.5055
C 3.1409 -1.4454 -0.8067
O -2.8093 1.0410 1.6990
C -0.4830 1.7158 -0.4690
H 1.8239 -0.7647 -2.3467
H -1.7653 -1.3104 -1.0931
H -4.3744 1.4355 0.3964
H 2.5373 -1.1995 2.5095
C 2.3848 -1.1017 1.4419
H 5.2963 -2.1648 0.4244
H -1.4823 -0.7144 0.5384
C 1.9733 -0.8554 -1.2779
C -1.5645 -0.4145 -0.5067
H -2.3762 2.8050 -0.3050
C -2.6712 0.6527 -0.6509
C -1.9282 1.9916 -0.8746
H 0.2333 2.4119 -0.9045
H -4.0569 -0.2847 0.6987
H -3.3034 0.4291 -1.5122
C 1.2244 -0.5150 0.9595
SMILES: Nc1ccc([C@@H]2CC[C@H](CO)C2)cc1

28
C11H15NS
H -1.9133 -0.3171 0.7395
C 1.3480 1.5090 0.0662
H -1.6308 -2.8127 -0.0309
C -0.2876 0.5060 -1.3473
S -0.4996 -2.4863 3.4301
H -0.6846 -3.8643 1.0129
H 1.8132 4.0783 -2.9072
C -0.1160 1.5193 -2.2782
H -0.9784 -1.5251 4.2279
C 0.3775 -2.0572 0.3165
H 0.9619 -0.4692 1.6594
C 0.7982 2.5494 -2.0441
H 1.2756 -2.5162 0.7262
N 0.9247 3.6076 -2.9514
H -1.2524 0.1453 2.3068
H -2.4913 -2.2191 2.1181
C 1.5298 2.5316 -0.8587
C 0.2297 -0.6101 0.8643
C -0.8807 -2.8226 0.7623
H -0.6965 1.5189 -3.1919
C -1.4377 -2.0173 1.9381
H 2.2418 3.3221 -0.6579
H -1.0030 -0.2801 -1.5586
H 0.6970 3.3609 -3.9002
C -1.1730 -0.5821 1.5001
H 1.9300 1.5143 0.9793
C 0.4381 0.4786 -0.1541
H 0.4795 -2.0617 -0.7673
SMILES: Nc1ccc([C@@H]2CC[C@@H](S)C2)cc1

28
C11H15NS
H -1.2512 -1.3759 2.1008
H 1.1146 2.9126 1.5462
H 1.3280 0.0766 -4.4194
C -0.5568 0.3995 3.0691
H -0.0779 -2.8419 -2.4714
C -0.4284 -1.0062 -0.4714
H -1.0198 -1.8635 -0.1411
H -2.1770 -0.7305 -1.7571
C -1.1537 -0.3638 -1.6860
H 1.2866 -2.3725 -0.4622
C -0.7308 -0.4352 1.9702
H 1.3842 -2.0977 -3.1237
H 0.8005 1.4337 -0.3839
C 0.5255 -1.9293 -2.4756
H -0.9354 0.1030 4.0392
H 0.4475 3.4117 3.8116
C 0.4127 1.1319 0.5822
N 0.3383 2.4377 4.0405
C -0.2524 -0.0902 0.7096
H -0.3297 2.3170 4.7835
H 1.6409 -0.7521 -1.0603
C 0.1054 1.6171 2.9308
H -1.0055 -1.0427 -3.7701
C 0.8918 -1.5446 -1.0488
H -1.2145 0.7195 -1.5832
S 0.6220 0.6818 -3.4567
C -0.3559 -0.7691 -2.9426
C 0.5909 1.9730 1.6699
SMILES: Nc1ccc([C@@H]2CC[C@H](S)C2)cc1

21
C7H9F3O2
O -1.6975 2.0795 0.2919
H -0.5137 -2.3552 0.0827
O -1.8870 2.0407 -1.9392
C 0.8023 0.7440 0.2367
H -0.3610 -0.9544 -2.2800
H -1.6765 -0.6752 -1.1591
H 0.4478 1.2103 -1.8713
F 2.4878 -1.3196 1.4602
H 1.0482 -1.8570 -0.5654
C -1.2807 1.7176 -0.7779
H -2.6607 2.5686 -1.7044
C 0.0855 -1.4941 -0.2032
F 1.4888 -0.1353 2.9557
F 0.8345 -2.1512 2.5624
C 1.2858 -1.0309 1.9815
C 0.3229 -0.5195 0.9479
H 1.8404 0.6115 -0.0690
H -0.6129 -0.3122 1.4701
C -0.5933 -0.6275 -1.2700
H 0.7296 1.6326 0.8574
C -0.0905 0.8273 -1.0072
SMILES: O=C(O)[C@@H]1CC[C@@H](C(F)(F)F)C1

31
C13H16O2
C 1.6205 -1.2916 -0.8121
C -2.8512 2.7955 -0.5119
H -4.6955 0.2081 0.6537
C -3.8760 0.7376 0.1883
C -3.9057 2.1259 0.0973
H 1.4547 1.3547 -0.2309
H -0.8794 -0.9672 -1.9820
H -2.7793 -1.0522 -0.2513
C -1.7725 2.0800 -1.0225
C -1.7287 0.6897 -0.9335
H 1.3985 -2.3349 -1.0266
C 1.0280 0.6309 0.4710
H -4.7450 2.6793 0.4938
C 2.9155 -2.4232 1.0525
H -0.1577 -1.1463 0.3864
C -0.5407 -0.0826 -1.4376
O 2.2169 -3.4036 1.0394
H 0.3199 1.1601 1.1067
H 2.9234 0.6168 1.5951
H 3.6414 -0.8328 -0.1129
H -2.8680 3.8735 -0.5922
C 2.1384 -0.0572 1.2608
C -2.7959 0.0283 -0.3233
H 1.9872 -0.8255 -1.7292
H 4.0725 -3.1707 2.3124
H 0.0222 0.5324 -2.1450
O 4.0199 -2.3378 1.8272
H 1.7121 -0.5289 2.1480
H -0.9548 2.6063 -1.4985
C 0.3979 -0.5156 -0.3157
C 2.6813 -1.1490 0.2925
SMILES: O=C(O)[C@@H]1CC[C@@H](Cc2ccccc2)C1